## Calculated tautomers (gas phase, 298.15 K, machine-learned potential, ±0.7 kcal/mol)

tautomer A: tautomer B | ΔH (A to B) (kcal/mol) | ΔG (A to B) (kcal/mol) | B at equilibrium (%)
- C=CCNC=CCF: C=CCN=CCCF | -2.9 | -2.9 | >99
- CC(=O)CCc1cccc(NC(C)=O)c1: CC(=O)Nc1cccc(CC=C(C)O)c1 | 11.0 | 11.2 | <1
- CC(=O)CCc1cccc(NC(C)=O)c1: CC(O)=CCc1cccc(N=C(C)O)c1 | 20.0 | 20.9 | <1
- CC(=O)CCc1cccc(NC(C)=O)c1: C=C(O)CCc1cccc(NC(=C)O)c1 | 37.2 | 38.2 | <1
- CC(=O)CCc1cccc(NC(C)=O)c1: C=C(O)CCc1cccc(N=C(C)O)c1 | 22.7 | 23.6 | <1
- CN(C)c1cccc(C=CCC=O)c1: CN(C)c1cccc(C=CC=CO)c1 | 3.1 | 3.5 | <1